## Tautomeric equilibria (computed, gas phase, 298.15 K, ±1.8 kJ/mol)

tautomer A	tautomer B	ΔH (A to B) (kJ/mol)	ΔG (A to B) (kJ/mol)
C#CCC(=O)OCSC	C#CC=C(O)OCSC	71	72
C#CCC(=O)OCc1ccccc1	C#CC=C(O)OCc1ccccc1	73	74
C#CCCC(=O)OC	C#CCC=C(O)OC	109	110
C#CCCC(=O)OCC=C	C#CCC=C(O)OCC=C	108	109